## Calculated bonds broken and formed (gas phase, 298.15 K, bond dissociation enthalpies in kJ/mol, machine-learned potential, ±2 kJ/mol)

CCCCSC + chlorine (ClCl) → chloroethane (CCCl) + CSCCCl
Broken: C-C in CCCCSC 366.4, Cl-Cl in chlorine (ClCl) 242.0
Formed: C-Cl in chloroethane (CCCl) 354.2, C-Cl in CSCCCl 351.0
ΔH = 608.4 - 705.2 = -96.8 kJ/mol

N#Cc1cnc(F)nn1 + chloromethane (CCl) → methane (C) + N#Cc1nnc(F)nc1Cl
Broken: H-C in N#Cc1cnc(F)nn1 452.6, C-Cl in chloromethane (CCl) 349.7
Formed: H-C in methane (C) 438.0, C-Cl in N#Cc1nnc(F)nc1Cl 380.2
ΔH = 802.3 - 818.2 = -15.9 kJ/mol

N#Cc1coc(Cl)n1 + hydrogen peroxide (OO) → Oc1coc(Cl)n1 + N#CO
Broken: C-C in N#Cc1coc(Cl)n1 570.8, O-O in hydrogen peroxide (OO) 209.5
Formed: C-O in Oc1coc(Cl)n1 494.5, C-O in N#CO 491.9
ΔH = 780.3 - 986.4 = -206.1 kJ/mol

C=CC1CC(=O)N(C(=O)OC)C1 + ammonia (N) → CON + C=CC1CC(=O)N(C=O)C1
Broken: O-C in C=CC1CC(=O)N(C(=O)OC)C1 408.7, N-H in ammonia (N) 448.6
Formed: O-N in CON 231.3, C-H in C=CC1CC(=O)N(C=O)C1 403.7
ΔH = 857.3 - 635.0 = 222.3 kJ/mol

N#CCOC(=O)C(O)C=O + hydrogen chloride (Cl) → O=CC(O)C(=O)OCCl + hydrogen cyanide (C#N)
Broken: C-C in N#CCOC(=O)C(O)C=O 476.8, Cl-H in hydrogen chloride (Cl) 431.1
Formed: C-Cl in O=CC(O)C(=O)OCCl 344.5, C-H in hydrogen cyanide (C#N) 528.3
ΔH = 907.9 - 872.8 = 35.1 kJ/mol

CC(=O)NCC(CO)c1cccs1 + hydrogen ([H][H]) → thiophene (c1ccsc1) + CC(=O)NCCCO
Broken: C-C in CC(=O)NCC(CO)c1cccs1 461.0, H-H in hydrogen ([H][H]) 435.4
Formed: C-H in thiophene (c1ccsc1) 493.2, C-H in CC(=O)NCCCO 408.2
ΔH = 896.4 - 901.4 = -5.0 kJ/mol

C=CC[SiH2]CO + hydrogen fluoride (F) → OC[SiH2]F + propene (C=CC)
Broken: Si-C in C=CC[SiH2]CO 313.8, F-H in hydrogen fluoride (F) 570.3
Formed: Si-F in OC[SiH2]F 648.8, C-H in propene (C=CC) 365.6
ΔH = 884.1 - 1014.4 = -130.3 kJ/mol

C=CC(O)CC(=O)O + hydrogen chloride (Cl) → O=C(O)Cl + C=CC(C)O
Broken: C-C in C=CC(O)CC(=O)O 397.8, Cl-H in hydrogen chloride (Cl) 431.1
Formed: C-Cl in O=C(O)Cl 352.0, C-H in C=CC(C)O 430.6
ΔH = 828.9 - 782.6 = 46.3 kJ/mol